# Computed bond strengths (isolated molecules, 298.15 K, ±0.5 kcal/mol)

## Nc1cccc(OCC=O)c1

bond: radicals formed | bond dissociation enthalpy (kcal/mol)
C-N: [NH2] + O=CCOc1c[c]ccc1 | 104.6
C-O: Nc1c[c]ccc1 + [O]CC=O | 101.8
C-O: Nc1cccc([O])c1 + [CH2]C=O | 57.0
C-C: [CH2]Oc1cccc(N)c1 + [CH]=O | 79.3
N-H: [NH]c1cccc(OCC=O)c1 + [H] | 91.1
C-H: Nc1[c]ccc(OCC=O)c1 + [H] | 114.3
C-H: Nc1c[c]cc(OCC=O)c1 + [H] | 112.6
C-H: Nc1cc[c]c(OCC=O)c1 + [H] | 113.5
C-H: Nc1cccc(O[CH]C=O)c1 + [H] | 84.5
C-H: Nc1cccc(OC[C]=O)c1 + [H] | 90.0
C-H: Nc1[c]c(OCC=O)ccc1 + [H] | 113.4

## CC=COC

C-C: [CH3] + [CH]=COC | 101.7
C-O: [CH]=CC + C[O] | 100.0
C-O: CC=C[O] + [CH3] | 59.6
C-H: [CH2]C=COC + [H] | 86.4
C-H: C[C]=COC + [H] | 109.5
C-H: CC=[C]OC + [H] | 109.6
C-H: [CH2]OC=CC + [H] | 97.6